## Calculated isomers (isolated molecules, 298.15 K)

### C7H14F2N4O (±0.01 eV)

| isomer | ΔH relative to the lowest isomer listed (eV) |
| --- | --- |
| ON(C(F)F)[C@@]12CNCN[C@@H]1CCN2 | 0.000 |
| ON(C(F)F)[C@@]12CNCN[C@H]1CCN2 | 0.101 |

### C21H34N2 (±0.014 eV)

| isomer | ΔH relative to the lowest isomer listed (eV) |
| --- | --- |
| C(#C[C@@H]1CC[C@@H]2CCCC[C@@]23CCN[C@@H]3CN1)C1CCCCC1 | 0.000 |
| C(#C[C@@H]1CC[C@H]2CCCC[C@@]23CCN[C@H]3CN1)C1CCCCC1 | 0.232 |
| C(#C[C@@H]1CC[C@H]2CCCC[C@]23CCN[C@@H]3CN1)C1CCCCC1 | 0.244 |
| C(#C[C@@H]1CC[C@@H]2CCCC[C@@]23CCN[C@H]3CN1)C1CCCCC1 | 0.312 |

### C11H18NO2PS (±0.03 eV)

| isomer | ΔH relative to the lowest isomer listed (eV) |
| --- | --- |
| CC(C)C[P@@](CS(N)(=O)=O)c1ccccc1 | 0.000 |
| C[P@@](CS(=O)(=O)C1CCCC1)c1ccc[nH]1 | 0.233 |

### C18H21NOS2 (±0.014 eV)

| isomer | ΔH relative to the lowest isomer listed (eV) |
| --- | --- |
| c1cc(SC[C@@H]2CCC[C@@H]3CCS[C@@H]3O2)c2cccnc2c1 | 0.000 |
| c1cc(SC[C@@H]2CCC[C@H]3CCS[C@@H]3O2)c2cccnc2c1 | 0.120 |
| c1cc(SC[C@@H]2CCC[C@H]3CCS[C@H]3O2)c2cccnc2c1 | 0.152 |
| c1cc(SC[C@@H]2CCC[C@@H]3CCS[C@H]3O2)c2cccnc2c1 | 0.165 |

### C9H12N4O3S (±0.012 eV)

| isomer | ΔH relative to the lowest isomer listed (eV) |
| --- | --- |
| O=[N+]([O-])C[C@@H]1CN[C@H]2c3snnc3OC[C@@H]2C1 | 0.000 |
| O=[N+]([O-])C[C@@H]1CN[C@H]2c3snnc3OC[C@H]2C1 | 0.015 |
| O=[N+]([O-])C[C@@H]1CN[C@@H]2c3snnc3OC[C@H]2C1 | 0.033 |
| O=[N+]([O-])C[C@@H]1CN[C@@H]2c3snnc3OC[C@@H]2C1 | 0.178 |

### C5H8O4 (±0.008 eV)

| isomer | ΔH relative to the lowest isomer listed (eV) |
| --- | --- |
| O=C(O)C[C@@H](O)/C=C\O | 0.000 |
| O=C(O)C[C@@H](O)/C=C/O | 0.229 |